One bond to hydrogen stretched or pressed: calculated positions (Å) and forces (eV/Å, ±0.009); atoms in the order of the SMILES, hydrogens last

molecule                       bond    relaxed length (Å)  length (Å)  force on H, away from its neighbour (eV/Å)  energy above the relaxed shape (eV)
CC(C)[C@H](Cc1ccc(C#N)cc1)N=O  C1–H18  1.09                1.42        -4.48                                       0.99

**CC(C)[C@H](Cc1ccc(C#N)cc1)N=O**

29
positions, forces
C -0.03 -1.75 -2.87 0.29 -2.82 -2.17
C 0.04 -2.25 -1.43 0.01 -0.33 -0.22
C -0.99 -3.35 -1.21 0.03 -0.03 0.07
C -0.19 -1.10 -0.44 -0.08 0.09 -0.07
C 0.85 0.02 -0.55 0.03 0.02 0.02
C 0.60 1.13 0.44 0.00 -0.02 -0.02
C -0.36 2.10 0.17 0.00 -0.02 -0.04
C -0.63 3.11 1.08 -0.03 0.05 0.03
C 0.08 3.16 2.28 0.01 -0.03 -0.02
C -0.19 4.21 3.22 0.00 0.01 0.01
N -0.40 5.06 3.98 0.00 0.00 0.00
C 1.04 2.20 2.56 -0.02 0.04 0.04
C 1.30 1.19 1.65 0.01 -0.01 -0.03
N -0.02 -1.67 0.93 -0.02 -0.03 0.06
O -1.00 -1.54 1.63 0.04 0.00 -0.04
H -0.99 -1.26 -3.06 -0.01 -0.23 -0.19
H 0.77 -1.05 -3.11 0.05 -0.23 -0.20
H 0.07 -2.85 -3.76 -0.33 3.50 2.78
H 1.03 -2.65 -1.24 0.01 0.01 0.00
H -2.00 -2.97 -1.36 -0.02 0.01 -0.01
H -0.94 -3.76 -0.20 -0.01 0.02 -0.01
H -0.83 -4.16 -1.91 0.01 0.03 0.00
H -1.20 -0.70 -0.52 0.02 -0.01 0.00
H 0.82 0.42 -1.56 0.00 0.01 0.00
H 1.85 -0.41 -0.39 -0.02 0.01 0.00
H -0.91 2.07 -0.77 0.01 0.00 0.01
H -1.37 3.87 0.86 0.02 -0.02 0.00
H 1.58 2.24 3.50 0.00 0.00 -0.01
H 2.04 0.44 1.87 0.01 -0.01 0.00